## Molecules with the same frame of different elements, calculated

| molecule | mean bond, hydrogen included (Å) | length (Å) |
| --- | --- | --- |
| Ge12Si14H32 | 1.96 | 14.0 |
| Ge26H32 | 2.00 | 14.3 |
| H32Si26 | 1.94 | 13.8 |
| C12H32Si14 | 1.62 | 11.3 |
| C26H32 | 1.33 | 9.4 |

molecule	mean bond, hydrogen included (Å)	length (Å)
Ge14Si12H32	1.97	10.6
C26H32	1.33	7.2
Ge26H32	2.00	10.7
H32Si26	1.94	10.4
C14H32Si12	1.58	8.6

Ge7Si7H20: mean bond, hydrogen included 1.92 Å; length 9.5 Å. H20Si14: mean bond, hydrogen included 1.89 Å; length 9.4 Å. Ge14H20: mean bond, hydrogen included 1.95 Å; length 9.7 Å. C14H20: mean bond, hydrogen included 1.30 Å; length 5.8 Å. C7H20Si7: mean bond, hydrogen included 1.57 Å; length 8.0 Å.

molecule,"mean bond, hydrogen included (Å)",length (Å)
Ge22H28,1.99,10.9
H28Si22,1.92,10.6
Ge13Si9H28,1.96,10.7
C13H28Si9,1.54,8.7
C22H28,1.32,7.1